## Conformers (computed, gas phase, atoms numbered as in the SMILES, hydrogens last, ±0.4 kJ/mol)

### FC(F)CO/C=C/Br

| conformer | shape | relative energy (kJ/mol) |
| --- | --- | --- |
| 1 | F1-C2-C4-O5 173°; C2-C4-O5-C6 179°; C4-O5-C6-C7 0° | 0.00 |
| 2 | F1-C2-C4-O5 -69°; C2-C4-O5-C6 -81°; C4-O5-C6-C7 0° | 5.53 |
| 3 | F1-C2-C4-O5 70°; C2-C4-O5-C6 -84°; C4-O5-C6-C7 168° | 6.25 |
| 4 | F1-C2-C4-O5 -66°; C2-C4-O5-C6 -81°; C4-O5-C6-C7 153° | 8.67 |
| 5 | F1-C2-C4-O5 173°; C2-C4-O5-C6 178°; C4-O5-C6-C7 -173° | 8.92 |

### FC(F)CO/C=C\Br

| conformer | shape | relative energy (kJ/mol) |
| --- | --- | --- |
| 1 | F1-C2-C4-O5 174°; C2-C4-O5-C6 85°; C4-O5-C6-C7 -172° | 0.00 |
| 2 | F1-C2-C4-O5 -71°; C2-C4-O5-C6 166°; C4-O5-C6-C7 164° | 3.16 |
| 3 | F1-C2-C4-O5 175°; C2-C4-O5-C6 -82°; C4-O5-C6-C7 161° | 4.89 |
| 4 | F1-C2-C4-O5 63°; C2-C4-O5-C6 -83°; C4-O5-C6-C7 176° | 7.00 |
| 5 | F1-C2-C4-O5 -61°; C2-C4-O5-C6 171°; C4-O5-C6-C7 167° | 11.36 |

### N[C@H]1CC[C@H]1c1ccco1

| conformer | shape | relative energy (kJ/mol) |
| --- | --- | --- |
| 1 | H11-N1-C2-C3 -178°; C4-C5-C6-C7 10° | 0.00 |
| 2 | H11-N1-C2-C3 -44°; C4-C5-C6-C7 -135° | 4.89 |
| 3 | H11-N1-C2-C3 -51°; C4-C5-C6-C7 2° | 6.03 |
| 4 | H11-N1-C2-C3 -161°; C4-C5-C6-C7 29° | 6.36 |
| 5 | H11-N1-C2-C3 -170°; C4-C5-C6-C7 -150° | 6.66 |

### N[C@H]1CC[C@@H]1c1ccco1

| conformer | shape | relative energy (kJ/mol) |
| --- | --- | --- |
| 1 | H11-N1-C2-C3 -178°; C4-C5-C6-C7 -3° | 0.00 |
| 2 | H11-N1-C2-C3 69°; C4-C5-C6-C7 129° | 2.15 |
| 3 | H11-N1-C2-C3 -45°; C4-C5-C6-C7 -113° | 4.15 |
| 4 | H11-N1-C2-C3 70°; C4-C5-C6-C7 134° | 10.37 |